# Computed geometry and vibrations (gas phase, Å, at the energy minimum)

## Br/C=C/C=C\C=C/c1ccccc1, C12H11Br

24
Br/C=C/C=C\C=C/c1ccccc1
C 1.522 -0.534 -4.740
C -1.317 -0.591 2.661
H -1.157 -1.194 -1.794
H -0.259 -0.825 -3.690
Br 0.800 -0.902 -6.433
H 2.417 -0.003 -2.323
C -0.663 -0.718 -0.957
C 0.791 -0.575 -3.621
H -1.904 -1.501 2.645
H -1.225 -0.515 4.800
C -0.207 1.190 1.490
H 2.572 -0.286 -4.763
C 0.169 1.750 2.705
C -0.185 1.135 3.901
H 0.042 1.693 0.566
C -0.941 -0.000 1.450
H 0.730 2.674 2.717
H 0.109 1.572 4.844
C 1.370 -0.279 -2.327
H -2.352 -1.075 0.205
C -0.935 -0.037 3.875
H 1.273 -0.044 -0.256
C 0.715 -0.310 -1.145
C -1.367 -0.624 0.190

Harmonic vibrations (cm^-1): 21, 38, 67, 91, 122, 178, 193, 231, 254, 332, 376, 413, 443, 478, 556, 593, 626, 696, 712, 740, 775, 789, 801, 825, 839, 863, 939, 952, 985, 992, 1005, 1011, 1014, 1022, 1050, 1102, 1140, 1173, 1200, 1208, 1222, 1252, 1281, 1316, 1330, 1357, 1400, 1466, 1483, 1530, 1592, 1622, 1646, 1655, 1670, 3152, 3160, 3175, 3176, 3182, 3186, 3193, 3196, 3200, 3209, 3214
Zero-point energy: 501 kJ/mol
Entropy at 298.15 K (vibrations below 60 cm^-1 counted as 60): 472.7 J/(mol K)
Rotational constants (GHz): 2.854, 0.134, 0.130

## Br/C=C/C=C\C=C\c1ccccc1, C12H11Br

24
Br/C=C/C=C\C=C\c1ccccc1
C -4.009 -2.675 -1.444
H 4.067 1.286 3.234
C -2.574 -0.808 -2.056
H -4.630 -2.568 -2.321
C 1.382 0.970 0.440
C -0.615 0.013 -0.747
C -2.962 -1.888 -1.173
C 2.373 1.955 0.378
C 3.334 2.071 1.374
H -2.394 -2.067 -0.271
H 2.386 2.634 -0.464
C -1.532 0.031 -1.862
H 4.091 2.839 1.304
H -0.755 -0.739 0.019
H -1.357 0.798 -2.608
H 2.324 -0.468 3.372
H 0.630 -0.674 1.618
C 1.382 0.099 1.538
H 0.512 1.636 -1.423
C 0.398 0.895 -0.638
C 3.322 1.200 2.457
C 2.340 0.214 2.533
Br -4.533 -4.082 -0.317
H -3.180 -0.673 -2.944

Harmonic vibrations (cm^-1): 16, 35, 76, 99, 118, 157, 176, 233, 270, 280, 361, 407, 430, 442, 528, 606, 626, 642, 699, 745, 773, 779, 825, 850, 860, 875, 927, 944, 977, 987, 1003, 1010, 1016, 1041, 1050, 1102, 1164, 1174, 1201, 1216, 1235, 1266, 1294, 1311, 1338, 1349, 1362, 1443, 1485, 1532, 1597, 1626, 1646, 1658, 1672, 3140, 3153, 3173, 3174, 3176, 3184, 3192, 3195, 3200, 3210, 3212
Zero-point energy: 500 kJ/mol
Entropy at 298.15 K (vibrations below 60 cm^-1 counted as 60): 477.1 J/(mol K)
Rotational constants (GHz): 1.416, 0.148, 0.134

## Br/C=C/C=C/C=C/c1cccs1, C10H9BrS

21
Br/C=C/C=C/C=C/c1cccs1
H 1.788 0.303 3.860
H -0.373 1.823 2.208
H 0.046 2.765 4.493
C 0.372 1.055 2.391
H 1.376 -0.621 1.611
C -0.406 -0.844 -2.109
H 0.580 -2.547 -2.990
H -2.489 -0.116 -4.860
H -0.778 0.900 -0.029
C -0.939 -1.561 -4.264
C 0.775 1.978 4.611
H 0.975 -1.542 -0.623
C 0.228 -0.779 -0.812
S -1.626 0.269 -2.615
C 1.043 1.066 3.670
C 0.630 0.147 1.427
C -0.151 -1.760 -3.102
Br 1.648 2.002 6.273
C -1.783 -0.495 -4.140
C -0.033 0.131 0.149
H -0.883 -2.175 -5.149

Harmonic vibrations (cm^-1): 32, 39, 55, 104, 113, 163, 196, 230, 241, 321, 369, 378, 437, 510, 544, 584, 643, 702, 707, 762, 771, 776, 821, 853, 873, 890, 915, 933, 966, 1015, 1063, 1099, 1153, 1162, 1193, 1237, 1241, 1279, 1305, 1321, 1329, 1342, 1398, 1470, 1555, 1612, 1662, 1668, 3138, 3145, 3151, 3154, 3173, 3209, 3213, 3227, 3255
Zero-point energy: 411 kJ/mol
Entropy at 298.15 K (vibrations below 60 cm^-1 counted as 60): 473.1 J/(mol K)
Rotational constants (GHz): 4.181, 0.110, 0.108

## Br/C=C/C=C\C=C/c1cccs1, C10H9BrS

21
Br/C=C/C=C\C=C/c1cccs1
C -1.426 0.609 -1.969
C 1.924 -1.080 2.602
C 0.697 0.496 1.117
C 2.235 -2.450 2.781
C -0.065 0.926 0.086
C -1.770 1.998 -2.190
H 2.837 -2.835 3.589
C -0.667 0.128 -0.956
H -0.236 1.993 0.047
H 1.751 -4.304 1.697
H -2.935 1.683 -3.951
C 1.682 -3.235 1.810
Br -3.002 4.160 -3.538
S 0.787 -2.312 0.682
C 1.138 -0.830 1.498
C -2.532 2.371 -3.224
H -1.820 -0.099 -2.688
H 2.261 -0.290 3.255
H 1.059 1.258 1.798
H -1.408 2.755 -1.508
H -0.509 -0.940 -0.937

Harmonic vibrations (cm^-1): 0, 36, 55, 99, 118, 160, 194, 229, 244, 342, 371, 451, 490, 541, 592, 601, 656, 708, 723, 746, 764, 793, 803, 825, 848, 872, 917, 944, 978, 998, 1007, 1071, 1098, 1134, 1202, 1225, 1246, 1279, 1310, 1326, 1371, 1408, 1456, 1489, 1545, 1596, 1648, 1657, 3153, 3162, 3181, 3196, 3202, 3209, 3212, 3228, 3254
Zero-point energy: 412 kJ/mol
Entropy at 298.15 K (vibrations below 60 cm^-1 counted as 60): 470.2 J/(mol K)
Rotational constants (GHz): 3.183, 0.134, 0.129

## Br/C=C/C=C\C=C\c1cccs1, C10H9BrS

21
Br/C=C/C=C\C=C\c1cccs1
H -3.448 3.961 -1.122
C -2.886 3.640 -0.258
C 0.496 -0.970 -0.673
H -1.049 0.165 -2.487
H 3.514 -3.945 1.328
H -1.545 2.324 0.654
H 2.170 -3.233 -0.825
C -2.074 2.577 -0.255
C 2.125 -2.714 0.121
C -0.274 0.120 -0.483
H 3.020 -2.321 3.331
H -2.444 2.068 -2.318
C -1.090 0.678 -1.533
C 1.345 -1.599 0.313
C -1.889 1.765 -1.439
S 1.506 -1.021 1.932
Br -3.153 4.718 1.255
H -0.282 0.596 0.491
C 2.609 -2.268 2.337
H 0.501 -1.443 -1.649
C 2.849 -3.098 1.279

Harmonic vibrations (cm^-1): 28, 33, 83, 108, 110, 166, 185, 237, 248, 306, 361, 420, 447, 522, 586, 614, 636, 708, 711, 755, 764, 794, 819, 835, 872, 873, 916, 942, 971, 1005, 1041, 1065, 1099, 1162, 1210, 1234, 1250, 1269, 1300, 1313, 1345, 1384, 1444, 1472, 1553, 1604, 1656, 1665, 3148, 3151, 3162, 3172, 3192, 3210, 3212, 3227, 3255
Zero-point energy: 412 kJ/mol
Entropy at 298.15 K (vibrations below 60 cm^-1 counted as 60): 471.3 J/(mol K)
Rotational constants (GHz): 1.423, 0.157, 0.141

## C#C/C=C/C=C\C=C/C(N)=O, C9H9NO

20
C#C/C=C/C=C\C=C/C(N)=O
H -0.451 -0.370 1.901
C -0.059 -1.221 -2.032
C 0.303 0.753 -0.544
H -0.373 -2.256 -2.080
H 0.626 1.350 -1.383
O 0.754 0.546 -3.440
H -0.067 -2.380 -4.297
H -0.413 -1.219 0.003
C -0.078 -0.613 -0.830
N 0.302 -1.453 -4.377
H 0.542 -1.093 -5.281
C -0.802 0.194 5.383
H 0.245 2.329 3.153
C -0.476 0.690 4.330
H 0.594 2.338 0.786
C 0.282 1.304 0.692
C -0.117 0.659 1.920
C 0.367 -0.603 -3.313
H -1.090 -0.252 6.302
C -0.088 1.299 3.107

Harmonic vibrations (cm^-1): 14, 33, 67, 78, 126, 143, 147, 212, 299, 312, 341, 385, 488, 490, 537, 573, 616, 621, 655, 706, 770, 812, 830, 853, 875, 965, 996, 1027, 1030, 1032, 1087, 1169, 1239, 1277, 1291, 1314, 1338, 1405, 1489, 1601, 1626, 1655, 1666, 1749, 2152, 3156, 3158, 3163, 3176, 3194, 3228, 3462, 3615, 3758
Zero-point energy: 407 kJ/mol
Entropy at 298.15 K (vibrations below 60 cm^-1 counted as 60): 460.5 J/(mol K)
Rotational constants (GHz): 4.794, 0.324, 0.303